Bonds broken and formed (computed, isolated molecules, 298.15 K, bond dissociation enthalpies in kJ/mol, ±2 kJ/mol)

CC(C)CSCC(=O)O + F (hydrogen fluoride) → O=C(O)CF + CC(C)CS: ΔH 59.1 kJ/mol
  broken: C-S in CC(C)CSCC(=O)O 286.6, F-H in F (hydrogen fluoride) 570.3
  formed: C-F in O=C(O)CF 435.2, S-H in CC(C)CS 362.6

CC(C)CSCCl + O (water) → OCCl + CC(C)CS: ΔH 36.3 kJ/mol
  broken: C-S in CC(C)CSCCl 298.2, O-H in O (water) 496.4
  formed: C-O in OCCl 395.7, S-H in CC(C)CS 362.6